Isomers, calculated (isolated molecules, 298.15 K)

**C10H18O3S (±0.2 kcal/mol)**

| isomer | enthalpy above the lowest of these (kcal/mol) |
| --- | --- |
| C=C[C@H](OC/C=C\S(C)(=O)=O)C(C)C | 2.6 |
| C=C[C@H](OC/C=C/S(C)(=O)=O)C(C)C | 0.0 |

**C5H7FO2S (±0.19 kcal/mol)**

| isomer | enthalpy above the lowest of these (kcal/mol) |
| --- | --- |
| CSC(=O)/C=C\[C@H](O)F | 1.1 |
| CSC(=O)/C=C/[C@H](O)F | 0.0 |

**C11H19NO2 (±0.2 kcal/mol)**

| isomer | enthalpy above the lowest of these (kcal/mol) |
| --- | --- |
| C=C[C@H](CC(=O)O)C[C@@H](C=C)N(C)C | 0.0 |
| C=C[C@H](CC(=O)O)C[C@H](C=C)N(C)C | 1.6 |

**C8H13ClO (±0.5 kcal/mol)**

| isomer | enthalpy above the lowest of these (kcal/mol) |
| --- | --- |
| CC(C)[C@H](C=O)/C=C/CCl | 1.0 |
| CC(C)(C)[C@H](C=O)/C=C\Cl | 0.0 |
| O[C@H](/C=C/C1CCC1)CCl | 16.3 |
| ClC/C=C/OCC1CCC1 | 23.6 |
| O[C@H](/C=C/CCl)C1CCC1 | 16.8 |

**C6H10OS (±0.18 kcal/mol)**

| isomer | enthalpy above the lowest of these (kcal/mol) |
| --- | --- |
| S/C=C\OCC1CC1 | 0.0 |
| S/C=C/OCC1CC1 | 1.0 |

**C15H26N2O2 (±0.3 kcal/mol)**

| isomer | enthalpy above the lowest of these (kcal/mol) |
| --- | --- |
| C=CN(C(=O)[C@H](C)O[C@H]1CC[C@H](N(C)C)C1)C1CC1 | 0.0 |
| C=CN(C(=O)[C@H](C)O[C@@H]1CC[C@H](N(C)C)C1)C1CC1 | 1.6 |
| C=CN(C(=O)[C@H](C)O[C@@H]1CC[C@@H](N(C)C)C1)C1CC1 | 1.3 |
| C=CN(C(=O)[C@H](C)O[C@H]1CC[C@@H](N(C)C)C1)C1CC1 | 1.4 |